Relaxed molecules: calculated positions (Å); atoms in the order of the SMILES, hydrogens last

Nc1cccc(/C=C\[C@H]2CO2)c1

Double bond: C7=C8
Aromatic bonds: C2:C3, C2:C12, C3:C4, C4:C5, C5:C6, C6:C12

Angles: N1–C2–C3 121°, N1–C2–C12 120°, C3–C2–C12 119°, C2–C3–C4 120°, C3–C4–C5 121°, C4–C5–C6 120°, C5–C6–C7 119°, C5–C6–C12 119°, C7–C6–C12 121°, C6–C7–C8 127°, C7–C8–C9 125°, C8–C9–C10 121°, C8–C9–O11 116°, C10–C9–O11 59°, C9–C10–O11 60°, C9–O11–C10 61°, C2–C12–C6 121°

atom x y z
N1 -2.673 -0.844 -1.434
C2 -1.815 0.209 -1.109
C3 -1.865 1.411 -1.819
C4 -0.982 2.437 -1.511
C5 -0.035 2.281 -0.509
C6 0.045 1.074 0.192
C7 1.051 0.924 1.255
C8 1.719 -0.193 1.578
C9 1.619 -1.473 0.850
C10 2.368 -2.651 1.283
O11 0.968 -2.558 1.548
C12 -0.859 0.052 -0.105
H13 -3.549 -0.554 -1.834
H14 -2.810 -1.507 -0.690
H15 -2.601 1.540 -2.602
H16 -1.038 3.368 -2.058
H17 0.649 3.084 -0.271
H18 1.266 1.821 1.823
H19 2.397 -0.167 2.422
H20 1.339 -1.411 -0.195
H21 3.002 -2.575 2.158
H22 2.648 -3.403 0.557
H23 -0.844 -0.866 0.468

C=C[C@H](F)S/C=C/C(C)=O

Double bonds: C1=C2, C6=C7, C8=O10

Angles: C1–C2–C3 124°, C2–C3–F4 110°, C2–C3–S5 113°, F4–C3–S5 111°, C3–S5–C6 100°, S5–C6–C7 123°, C6–C7–C8 123°, C7–C8–C9 119°, C7–C8–O10 120°, C9–C8–O10 121°

atom x y z
C1 -1.420 0.509 -2.310
C2 -0.859 -0.693 -2.200
C3 -1.345 -1.753 -1.270
F4 -2.476 -1.327 -0.606
S5 -0.081 -2.289 -0.093
C6 0.366 -0.756 0.600
C7 1.403 -0.611 1.436
C8 1.764 0.678 2.057
C9 0.917 1.895 1.774
O10 2.735 0.741 2.789
H11 -1.019 1.239 -2.997
H12 -2.289 0.778 -1.729
H13 0.011 -0.963 -2.784
H14 -1.600 -2.666 -1.811
H15 -0.266 0.081 0.329
H16 2.041 -1.444 1.700
H17 -0.103 1.736 2.122
H18 1.350 2.745 2.290
H19 0.876 2.098 0.704